**Computed proton affinities (isolated molecules, 298.15 K, ±0.5 kcal/mol)**

**CC(=O)Nc1c[nH]c(C=O)n1**

ion formed                  atom  proton affinity (kcal/mol)
CC(=O)Nc1c[nH]c(C=O)[nH+]1  N     219.6
CC(=[OH+])Nc1c[nH]c(C=O)n1  O     217.4
CC(=O)Nc1c[nH]c(C=[OH+])n1  O     206.1

**CCc1ccc(C#N)c(F)c1**

ion formed              atom  proton affinity (kcal/mol)
CCc1ccc(C#[NH+])c(F)c1  N     195.6